Computed enthalpies of homolysis (gas phase, 298.15 K, some bonds left out, ±2 kJ/mol):

CC(=O)NCCCCS:

bond: radicals formed, enthalpy of homolysis (kJ/mol)
N-H: CC(=O)[N]CCCCS + [H], 445.8
C-H: [CH2]C(=O)NCCCCS + [H], 413.5
C-H: CC(=O)NC[CH]CCS + [H], 408.2
C-H: CC(=O)NCC[CH]CS + [H], 403.5
C-N: C[C]=O + [NH]CCCCS, 401.0
C-N: CC([NH])=O + [CH2]CCCS, 399.5
C-H: CC(=O)NCCC[CH]S + [H], 391.6
C-H: CC(=O)N[CH]CCCS + [H], 381.0
C-C: [CH2]CNC(C)=O + [CH2]CS, 371.4
C-C: [CH3] + O=[C]NCCCCS, 365.1
S-H: CC(=O)NCCCC[S] + [H], 357.4
C-C: [CH2]CCNC(C)=O + [CH2]S, 346.9
C-C: [CH2]NC(C)=O + [CH2]CCS, 346.7
C-S: [CH2]CCCNC(C)=O + [SH], 311.3

CS(=O)(=O)N(N)C(=O)O:

O-H: CS(=O)(=O)N(N)C([O])=O + [H], 473.4
C-O: CS(=O)(=O)N(N)[C]=O + [OH], 461.5
C-H: [CH2]S(=O)(=O)N(N)C(=O)O + [H], 437.3
N-H: CS(=O)(=O)N([NH])C(=O)O + [H], 364.2
N-N: CS(=O)(=O)[N]C(=O)O + [NH2], 321.2
C-N: CS(=O)(=O)[N]N + O=[C]O, 311.5
N-S: C[S](=O)=O + N[N]C(=O)O, 211.3

C=CCNS(=O)(=O)CO:

C-H: [CH]=CCNS(=O)(=O)CO + [H], 466.8
C-H: C=[C]CNS(=O)(=O)CO + [H], 461.3
O-H: C=CCNS(=O)(=O)C[O] + [H], 456.6
N-H: C=CC[N]S(=O)(=O)CO + [H], 428.1
C-O: [CH2]S(=O)(=O)NCC=C + [OH], 403.0
C-C: [CH]=C + [CH2]NS(=O)(=O)CO, 400.5
C-H: C=CCNS(=O)(=O)[CH]O + [H], 394.6
C-H: C=C[CH]NS(=O)(=O)CO + [H], 338.2
C-N: [CH2]C=C + [NH]S(=O)(=O)CO, 316.7
N-S: C=CC[NH] + O=[S](=O)CO, 314.1
C-S: C=CCN[S](=O)=O + [CH2]O, 297.3

C=CC(C#N)SC=CS:

C-H: [CH]=CC(C#N)SC=CS + [H], 471.9
C-H: C=[C]C(C#N)SC=CS + [H], 464.1
C-H: C=CC(C#N)SC=[C]S + [H], 442.3
C-H: C=CC(C#N)S[C]=CS + [H], 437.4
C-C: C=C[CH]SC=CS + [C]#N, 416.0
C-S: C=CC([S])C#N + [CH]=CS, 375.1
C-S: [CH]=CSC(C#N)C=C + [SH], 369.5
C-C: [CH]=C + N#C[CH]SC=CS, 359.2
S-H: C=CC(C#N)SC=C[S] + [H], 326.1
C-H: C=C[C](C#N)SC=CS + [H], 325.8
C-S: C=C[CH]C#N + [S]C=CS, 168.5